Calculated bonds broken and formed (gas phase, 298.15 K, bond dissociation enthalpies in kJ/mol, machine-learned potential, ±2 kJ/mol):

FC(F)(F)C1CCON1 + [H][H] (hydrogen) -> FC(F)F (fluoroform) + C1CNOC1; broken C-C in FC(F)(F)C1CCON1 396, H-H in [H][H] (hydrogen) 435; formed C-H in FC(F)F (fluoroform) 446, C-H in C1CNOC1 392; ΔH 831 - 838 = -7 kJ/mol